Proton affinities, calculated (isolated molecules, 298.15 K, ±2 kJ/mol)

CCc1ccc(C(N)=O)s1

| ion formed | atom | proton affinity (kJ/mol) |
| --- | --- | --- |
| CCc1ccc(C(N)=[OH+])s1 | O | 902 |

CC(C)CNS(=O)(=O)CN(C)C

| ion formed | atom | proton affinity (kJ/mol) |
| --- | --- | --- |
| CC(C)CNS(=O)(=O)C[NH+](C)C | N | 941 |